**Computed geometry and vibrations (isolated molecules, Å, at the energy minimum)**

ClC/C=C\[C@H]1C[C@H]1Cc1ccccc1, C13H15Cl

Frequencies (harmonic, cm-1): 15, 33, 54, 66, 91, 126, 186, 216, 282, 296, 346, 370, 410, 419, 488, 519, 594, 601, 628, 710, 717, 747, 776, 811, 820, 831, 858, 867, 913, 928, 945, 987, 989, 998, 1004, 1018, 1028, 1051, 1060, 1066, 1089, 1132, 1137, 1150, 1173, 1200, 1209, 1225, 1235, 1251, 1270, 1287, 1318, 1338, 1356, 1364, 1428, 1448, 1481, 1488, 1494, 1501, 1533, 1631, 1653, 1695, 3030, 3081, 3100, 3133, 3146, 3151, 3160, 3164, 3171, 3173, 3182, 3186, 3194, 3207, 3229
Zero-point energy: 153.3 kcal/mol
Entropy at 298.15 K (vibrations below 60 cm^-1 counted as 60): 486.2 J/(mol K)
Rotational constants (GHz): 0.644, 0.531, 0.348

29
ClC/C=C\[C@H]1C[C@H]1Cc1ccccc1
C 0.8893 -0.7816 -0.7277
H 0.3772 0.8828 -3.6470
C -1.1209 -0.3928 1.9122
C -2.1085 -0.0118 0.8696
H -1.7763 -2.5024 1.9590
H -0.6702 -0.8145 -2.1952
H -2.8256 1.3210 -0.5795
C 2.7025 0.7591 -1.1906
H -0.5154 2.3026 -0.7730
C -0.9206 2.0756 0.2090
H -0.1187 1.7314 0.8529
C -1.0895 -1.8078 2.4245
H -0.7288 -2.0851 -0.2533
C -2.0387 1.0991 0.1301
H 3.6485 1.1960 -0.9033
C 0.0431 -1.3052 1.5816
C 0.2800 -0.3789 -1.9145
H -0.9050 0.3797 2.6388
H 0.9584 -1.0816 2.1139
H 2.5359 1.9093 -2.9984
H 2.6090 -0.5079 0.5316
C 2.0795 1.1589 -2.3690
H -0.9211 -1.9711 3.4778
C 0.8680 0.5823 -2.7315
C 2.1121 -0.2039 -0.3808
C 0.2372 -1.8056 0.1697
H 0.8448 -2.7139 0.1947
Cl -1.4958 3.6440 0.8829
H -2.9503 -0.6778 0.7155

ClC/C=C/[C@H]1C[C@@H]1Cl, C6H8Cl2

Frequencies (harmonic, cm-1): 32, 78, 116, 137, 245, 304, 321, 366, 418, 592, 692, 722, 834, 841, 912, 923, 944, 988, 1016, 1072, 1084, 1102, 1120, 1145, 1193, 1234, 1280, 1290, 1330, 1344, 1416, 1489, 1492, 1718, 3092, 3140, 3153, 3155, 3167, 3174, 3205, 3250
Zero-point energy: 78.8 kcal/mol
Entropy at 298.15 K (vibrations below 60 cm^-1 counted as 60): 396.5 J/(mol K)
Rotational constants (GHz): 4.011, 0.444, 0.430

16
ClC/C=C/[C@H]1C[C@@H]1Cl
Cl 0.4755 -1.0036 -3.4787
H -1.0225 2.0235 -0.0097
C -0.7501 1.7268 0.9906
C -0.4656 -0.6612 0.0986
C 0.3441 -1.8658 -1.9061
H 1.3722 1.4662 0.4560
C 0.5086 -0.9157 -0.7759
H -0.6870 -0.0897 2.1878
H -0.6301 -2.3442 -1.8905
C -0.3727 0.2918 1.2255
H -1.4174 -1.1710 -0.0151
H 1.1232 -2.6224 -1.9223
H 1.4708 -0.4257 -0.6901
H 1.0574 1.6410 2.2461
C 0.6733 1.3759 1.2737
Cl -1.6798 2.5741 2.2100